# Bonds broken and formed (computed, isolated molecules, 298.15 K, bond dissociation enthalpies in kcal/mol, from a machine-learned potential, ±0.5 kcal/mol)

CCCNCC(=O)OC + N -> CCCNCN + COC=O; broken C-C in CCCNCC(=O)OC 86.0, N-H in N 107.2; formed C-N in CCCNCN 80.7, C-H in COC=O 99.4; ΔH 193.2 - 180.1 = 13.1 kcal/mol